Bonds broken and formed, computed (isolated molecules, 298.15 K, bond dissociation enthalpies in kcal/mol, ±0.5 kcal/mol)

C#CCC(=S)CC(F)F + hydrogen ([H][H]) -> propyne (C#CC) + FC(F)CC=S; broken C-C in C#CCC(=S)CC(F)F 72.1, H-H in hydrogen ([H][H]) 104.1; formed C-H in propyne (C#CC) 91.5, C-H in FC(F)CC=S 90.9; ΔH 176.2 - 182.4 = -6.2 kcal/mol